Distorted molecules: calculated positions (Å) and forces (eV/Å, ±0.009); atoms in the order of the SMILES, hydrogens last

# NCCF

Energy above the relaxed shape: 0.196 eV

atom,x (Å),y (Å),z (Å),Fx (eV/Å),Fy (eV/Å),Fz (eV/Å)
N1,0.984,0.976,0.229,-1.232,-1.037,-0.609
C2,0.088,-0.214,0.530,1.005,2.371,1.016
C3,-0.542,-0.704,-0.674,-0.247,0.769,-3.003
F4,-1.399,0.305,-1.194,0.279,-0.199,0.289
H5,0.397,1.718,-0.167,0.402,-0.367,0.380
H6,1.425,1.313,1.066,-0.086,0.102,0.236
H7,0.693,-0.978,0.951,0.592,-0.722,0.385
H8,-0.685,0.045,1.258,-0.046,-0.070,0.031
H9,0.151,-0.924,-1.510,-0.030,0.204,0.667
H10,-1.166,-1.546,-0.565,-0.638,-1.051,0.608

# N#CC/N=C/C=C\CO

Energy above the relaxed shape: 5.420 eV

atom,x (Å),y (Å),z (Å),Fx (eV/Å),Fy (eV/Å),Fz (eV/Å)
N1,2.992,2.740,0.698,-6.835,-4.472,-7.137
C2,2.173,2.154,-0.167,7.917,3.317,7.802
C3,1.300,1.271,-1.041,2.378,10.783,2.542
N4,0.551,0.527,-0.287,-4.939,-1.881,0.761
C5,-0.691,0.812,-0.486,0.074,-3.381,3.199
C6,-1.584,-0.079,0.280,-5.694,5.528,-1.126
C7,-1.614,-1.276,0.781,0.994,-2.770,-1.088
C8,-0.448,-2.157,0.426,1.938,2.391,3.669
O9,0.788,-1.738,1.600,-2.801,0.691,-3.324
H10,1.120,2.310,-1.541,-2.339,-1.701,-0.513
H11,1.874,0.874,-1.656,5.176,-4.241,-5.375
H12,-1.059,1.673,-1.009,-0.126,0.159,-0.490
H13,-2.689,0.416,0.375,2.634,-0.679,-0.101
H14,-2.610,-1.605,1.146,1.335,-0.209,0.150
H15,-0.545,-3.141,0.662,-0.395,-2.701,0.270
H16,0.091,-1.944,-0.475,-0.237,0.103,-0.487
H17,0.776,-0.844,1.145,0.922,-0.937,1.246

# C(/C=C/[C@@H]1CO1)=N/C1CCC1

Energy above the relaxed shape: 2.379 eV

atom,x (Å),y (Å),z (Å),Fx (eV/Å),Fy (eV/Å),Fz (eV/Å)
C1,1.085,1.136,-0.290,-1.514,-0.150,-7.323
C2,-0.042,0.474,-1.070,0.842,-1.731,1.992
C3,0.027,0.216,-2.371,1.241,2.296,-0.898
C4,-0.970,-0.567,-3.070,2.346,0.046,-3.865
C5,-0.480,-1.171,-4.406,-6.187,-2.518,2.216
O6,-1.292,-0.041,-4.424,-0.309,0.346,0.949
N7,1.077,1.362,0.885,1.103,0.826,5.491
C8,0.132,0.762,1.743,-1.182,0.029,1.667
C9,0.309,1.015,3.304,-1.250,0.709,-0.828
C10,-0.120,-0.445,3.433,0.609,-0.566,9.432
C11,0.284,-0.739,2.173,4.130,-2.313,-7.538
H12,1.838,1.613,-0.963,-0.245,-0.395,0.551
H13,-0.756,-0.156,-0.482,0.385,0.963,-0.430
H14,0.837,0.807,-2.974,-1.578,-1.459,0.813
H15,-1.763,-1.046,-2.573,-0.829,-0.380,0.558
H16,-1.050,-2.136,-4.714,1.088,1.582,0.477
H17,0.425,-1.101,-4.793,4.201,0.589,-1.227
H18,-0.952,0.947,1.462,1.150,-0.069,0.168
H19,1.336,1.171,3.538,0.909,-0.227,-0.034
H20,-0.227,1.837,3.793,-0.269,-0.358,-0.219
H21,-1.131,-0.652,3.668,-1.317,0.385,-0.128
H22,0.408,-1.045,4.383,-1.001,1.354,-2.400
H23,1.438,-1.070,2.082,-2.406,0.949,0.218
H24,-0.258,-1.460,1.540,0.083,0.093,0.359

# C[S@@](=O)CP(C)(C)=O

Energy above the relaxed shape: 1.543 eV

atom,x (Å),y (Å),z (Å),Fx (eV/Å),Fy (eV/Å),Fz (eV/Å)
C1,-0.853,-0.109,-2.592,-0.748,1.880,-4.992
S2,-1.258,1.125,-1.520,0.772,2.569,2.135
O3,-2.336,0.708,-0.619,-1.176,-0.536,0.229
C4,0.218,1.048,-0.395,-2.834,0.500,1.907
P5,0.443,-0.540,0.588,-0.288,-0.754,-2.927
C6,-0.882,-0.627,1.788,-0.450,5.376,-1.128
C7,1.945,-0.099,1.450,-4.171,-1.907,3.751
O8,0.524,-1.758,-0.341,0.026,2.158,1.812
H9,0.038,0.275,-3.181,-0.860,-0.730,0.727
H10,-1.732,-0.171,-3.348,1.407,-0.018,1.282
H11,-0.711,-0.965,-2.093,0.784,-3.383,1.463
H12,1.044,1.195,-0.963,2.787,0.210,-1.852
H13,0.131,2.003,0.230,-0.104,-1.490,-0.494
H14,-0.914,0.417,2.367,0.196,-2.211,-1.045
H15,-0.660,-1.371,2.425,0.324,-2.733,2.313
H16,-1.834,-0.660,1.259,0.146,-0.436,0.071
H17,1.809,0.762,2.057,-0.097,0.843,0.355
H18,2.748,-0.069,0.917,4.575,0.652,-3.817
H19,2.169,-0.931,2.129,-0.290,0.010,0.207

# C[S@@](=O)CC=C=CC(N)=O

Energy above the relaxed shape: 0.626 eV

atom,x (Å),y (Å),z (Å),Fx (eV/Å),Fy (eV/Å),Fz (eV/Å)
C1,-2.471,-1.059,-0.398,-0.007,-0.010,-0.018
S2,-0.915,-1.767,-0.941,0.045,0.028,0.115
O3,-0.227,-0.702,-1.717,0.011,0.031,-0.022
C4,-0.088,-1.841,0.688,-0.856,0.991,0.901
C5,-0.105,-0.471,1.431,8.400,-1.434,-6.190
C6,0.958,0.343,1.103,-2.920,-1.356,1.294
C7,1.913,1.197,0.840,0.028,-0.052,-0.018
C8,1.863,2.186,-0.285,0.038,-0.006,-0.097
N9,0.947,1.941,-1.247,0.014,0.045,-0.014
O10,2.609,3.149,-0.278,-0.034,-0.021,0.034
H11,-3.085,-0.951,-1.289,-0.002,0.002,0.010
H12,-2.953,-1.734,0.307,0.000,0.001,0.002
H13,-2.280,-0.084,0.045,0.001,-0.014,-0.015
H14,-0.629,-2.579,1.280,-0.015,-0.194,-0.093
H15,0.900,-2.231,0.449,0.054,0.305,0.183
H16,-0.812,-0.208,2.014,-4.773,1.759,3.923
H17,2.793,1.263,1.465,0.030,-0.032,-0.020
H18,0.509,1.033,-1.343,-0.014,-0.028,0.002
H19,0.972,2.551,-2.045,-0.001,-0.013,0.023

# CO/C(CSC)=N/CO

Energy above the relaxed shape: 3.338 eV

atom,x (Å),y (Å),z (Å),Fx (eV/Å),Fy (eV/Å),Fz (eV/Å)
C1,-1.071,-2.205,-0.896,0.568,-0.292,-11.995
O2,-0.805,-0.836,-1.371,2.745,-1.980,4.253
C3,0.372,-0.405,-0.529,-7.543,6.103,-8.154
C4,0.379,1.066,-0.915,-1.570,2.299,-3.234
S5,-0.148,2.314,0.289,-0.017,-0.938,0.779
C6,-1.703,1.525,0.774,-1.989,2.016,-1.519
N7,0.998,-1.010,0.240,2.951,-5.253,3.108
C8,2.113,-0.347,0.723,1.376,-0.512,5.486
O9,1.665,0.108,2.145,2.346,-1.842,-1.702
H10,-1.968,-2.456,-1.523,0.439,0.032,1.280
H11,-0.280,-2.949,-1.352,-1.074,1.549,0.931
H12,-1.109,-2.388,0.017,-0.668,-0.750,8.147
H13,1.340,1.475,-1.268,-0.260,-0.465,0.061
H14,-0.446,1.324,-1.860,2.571,-1.387,2.509
H15,-2.153,2.175,1.550,0.401,-0.463,-0.208
H16,-2.457,1.621,-0.123,1.481,-0.629,1.585
H17,-1.603,0.522,1.134,0.133,-0.484,0.048
H18,2.928,-1.137,1.018,-1.310,1.893,-0.904
H19,2.445,0.502,0.127,0.245,-0.178,0.210
H20,1.098,0.850,2.086,-0.824,1.280,-0.682